**Conformers (calculated, isolated molecules, atoms numbered as in the SMILES, hydrogens last, ±0.004 eV)**

CN(C)[C@](N)(C#N)CF:

conformer: shape, relative energy (eV)
1: C1-N2-C4-N5 60°; N2-C4-N5-H16 59°; N2-C4-C8-F9 -168°, 0.000
2: C1-N2-C4-N5 63°; N2-C4-N5-H16 -66°; N2-C4-C8-F9 -58°, 0.034
3: C1-N2-C4-N5 -63°; N2-C4-N5-H16 169°; N2-C4-C8-F9 174°, 0.045
4: C1-N2-C4-N5 65°; N2-C4-N5-H16 -86°; N2-C4-C8-F9 73°, 0.061
5: C1-N2-C4-N5 57°; N2-C4-N5-H16 50°; N2-C4-C8-F9 46°, 0.125

CC(C)(C)CCCOc1ccccc1:

1: C1-C2-C5-C6 61°; C2-C5-C6-C7 -178°; C5-C6-C7-O8 -63°; C6-C7-O8-C9 179°; C7-O8-C9-C10 -179°, 0.000
2: C1-C2-C5-C6 -180°; C2-C5-C6-C7 180°; C5-C6-C7-O8 179°; C6-C7-O8-C9 180°; C7-O8-C9-C10 1°, 0.007
3: C1-C2-C5-C6 63°; C2-C5-C6-C7 -178°; C5-C6-C7-O8 61°; C6-C7-O8-C9 77°; C7-O8-C9-C10 -175°, 0.038
4: C1-C2-C5-C6 -60°; C2-C5-C6-C7 -177°; C5-C6-C7-O8 -60°; C6-C7-O8-C9 -77°; C7-O8-C9-C10 -5°, 0.041
5: C1-C2-C5-C6 61°; C2-C5-C6-C7 179°; C5-C6-C7-O8 180°; C6-C7-O8-C9 -78°; C7-O8-C9-C10 178°, 0.045

COC[C@@H]1CC[C@H](C#N)CC1:

1: C1-O2-C3-C4 179°; O2-C3-C4-C5 -62°; C3 on C4 equatorial; C8 on C7 axial, 0.000
2: C1-O2-C3-C4 180°; O2-C3-C4-C5 62°; C3 on C4 equatorial; C8 on C7 axial, 0.031
3: C1-O2-C3-C4 -76°; O2-C3-C4-C5 -57°; C3 on C4 equatorial; C8 on C7 axial, 0.058
4: C1-O2-C3-C4 180°; O2-C3-C4-C5 -60°; C3 on C4 axial; C8 on C7 equatorial, 0.074
5: C1-O2-C3-C4 -180°; O2-C3-C4-C5 64°; C3 on C4 axial; C8 on C7 equatorial, 0.106

COC[C@@H]1CC[C@@H](C#N)CC1:

1: C1-O2-C3-C4 180°; O2-C3-C4-C5 -175°; C3 on C4 equatorial; C8 on C7 equatorial, 0.000
2: C1-O2-C3-C4 -180°; O2-C3-C4-C5 63°; C3 on C4 equatorial; C8 on C7 equatorial, 0.002
3: C1-O2-C3-C4 -73°; O2-C3-C4-C5 -56°; C3 on C4 equatorial; C8 on C7 equatorial, 0.049
4: C1-O2-C3-C4 -180°; O2-C3-C4-C5 64°; C3 on C4 axial; C8 on C7 axial, 0.077

O=CC1CCN(Br)CC1:

1: O1-C2-C3-C4 -2°; C2 on C3 equatorial; Br7 on N6 axial, 0.000
2: O1-C2-C3-C4 -121°; C2 on C3 equatorial; Br7 on N6 axial, 0.012
3: O1-C2-C3-C4 -31°, 0.178

CCCOc1cccc([N+](=O)[O-])c1:

1: C1-C2-C3-O4 -63°; C2-C3-O4-C5 179°; C3-O4-C5-C6 -179°; C8-C9-N10-O11 0°, 0.000
2: C1-C2-C3-O4 180°; C2-C3-O4-C5 -180°; C3-O4-C5-C6 180°; C8-C9-N10-O11 -180°, 0.005
3: C1-C2-C3-O4 -63°; C2-C3-O4-C5 179°; C3-O4-C5-C6 0°; C8-C9-N10-O11 1°, 0.027
4: C1-C2-C3-O4 -180°; C2-C3-O4-C5 180°; C3-O4-C5-C6 0°; C8-C9-N10-O11 180°, 0.033
5: C1-C2-C3-O4 59°; C2-C3-O4-C5 78°; C3-O4-C5-C6 -178°; C8-C9-N10-O11 -2°, 0.044